Computed reaction thermochemistry (gas phase, 298.15 K, machine-learned potential, ±0.6 kcal/mol)

| reaction | heat of reaction (kcal/mol) |
| --- | --- |
| C#CC(CO)OP(=O)(O)O + ClCl (chlorine) ⇌ C#CC(Cl)(CO)OP(=O)(O)O + Cl (hydrogen chloride) | -24.2 |
| C=CC=CC=C[Si](C)(C)C + C (methane) ⇌ C=C (ethylene) + CC=CC=C[Si](C)(C)C | 9.3 |
| O=[N+]([O-])c1nc(C2CC2)co1 + [H][H] (hydrogen) ⇌ CC(C)c1coc([N+](=O)[O-])n1 | -36.7 |